Conformers (computed, isolated molecules, atoms numbered as in the SMILES, hydrogens last, machine-learned potential, ±0.1 kcal/mol)

CS(=O)(=O)[C@](O)([C@@H]1CC[C@H](F)N1)[C@H](Cl)C(=O)Nc1nnns1

| conformer | shape | energy above the lowest (kcal/mol) |
| --- | --- | --- |
| 1 | C1-S2-C5-O6 -164°; S2-C5-O6-H26 -89°; S2-C5-C7-C8 -172°; S2-C5-C13-Cl14 80°; C5-C13-C15-O16 117°; hydrogen bond O6-H···N12 1.96 Å; hydrogen bond N12-H···O3 2.19 Å; hydrogen bond N17-H···O6 2.07 Å | 0.00 |
| 2 | C1-S2-C5-O6 37°; S2-C5-O6-H26 89°; S2-C5-C7-C8 -58°; S2-C5-C13-Cl14 58°; C5-C13-C15-O16 -51°; hydrogen bond O6-H···O16 1.71 Å | 2.05 |
| 3 | C1-S2-C5-O6 -58°; S2-C5-O6-H26 -49°; S2-C5-C7-C8 -78°; S2-C5-C13-Cl14 -68°; C5-C13-C15-O16 -121°; hydrogen bond N17-H···O6 2.26 Å | 4.36 |
| 4 | C1-S2-C5-O6 -67°; S2-C5-O6-H26 -49°; S2-C5-C7-C8 -64°; S2-C5-C13-Cl14 -170°; C5-C13-C15-O16 -91°; hydrogen bond O6-H···O3 2.20 Å | 5.70 |
| 5 | C1-S2-C5-O6 -39°; S2-C5-O6-H26 -90°; S2-C5-C7-C8 -163°; S2-C5-C13-Cl14 -61°; C5-C13-C15-O16 -127°; hydrogen bond O6-H···N12 1.91 Å; hydrogen bond N12-H···O3 2.14 Å; hydrogen bond N17-H···O6 2.02 Å | 7.19 |

CS(=O)(=O)[C@](O)([C@@H]1CC[C@@H](F)N1)[C@H](Cl)C(=O)Nc1nnns1

| conformer | shape | energy above the lowest (kcal/mol) |
| --- | --- | --- |
| 1 | C1-S2-C5-O6 41°; S2-C5-O6-H26 87°; S2-C5-C7-C8 -59°; S2-C5-C13-Cl14 63°; C5-C13-C15-O16 -54°; hydrogen bond O6-H···O16 1.75 Å | 0.00 |
| 2 | C1-S2-C5-O6 -41°; S2-C5-O6-H26 -90°; S2-C5-C7-C8 -170°; S2-C5-C13-Cl14 -137°; C5-C13-C15-O16 112°; hydrogen bond O6-H···N12 1.93 Å; hydrogen bond N12-H···O3 2.20 Å; hydrogen bond N17-H···O4 1.83 Å | 0.46 |
| 3 | C1-S2-C5-O6 -5°; S2-C5-O6-H26 79°; S2-C5-C7-C8 -55°; S2-C5-C13-Cl14 72°; C5-C13-C15-O16 -44°; hydrogen bond O6-H···O16 1.81 Å | 1.12 |
| 4 | C1-S2-C5-O6 -165°; S2-C5-O6-H26 -54°; S2-C5-C7-C8 71°; S2-C5-C13-Cl14 85°; C5-C13-C15-O16 112°; hydrogen bond N17-H···O6 2.13 Å | 5.64 |

CS(=O)(=O)[C@H](O)C[C@H]1C[C@H]1Cl

| conformer | shape | energy above the lowest (kcal/mol) |
| --- | --- | --- |
| 1 | C1-S2-C5-O6 -56°; S2-C5-O6-H16 -80°; S2-C5-C7-C8 175°; C5-C7-C8-C9 -161° | 0.00 |
| 2 | C1-S2-C5-O6 -62°; S2-C5-O6-H16 -57°; S2-C5-C7-C8 -74°; C5-C7-C8-C9 -146° | 0.27 |
| 3 | C1-S2-C5-O6 68°; S2-C5-O6-H16 51°; S2-C5-C7-C8 -65°; C5-C7-C8-C9 -149° | 0.60 |
| 4 | C1-S2-C5-O6 -65°; S2-C5-O6-H16 -66°; S2-C5-C7-C8 67°; C5-C7-C8-C9 82° | 0.79 |
| 5 | C1-S2-C5-O6 -63°; S2-C5-O6-H16 -56°; S2-C5-C7-C8 -177°; C5-C7-C8-C9 87° | 0.95 |